# Conformers, calculated (isolated molecules, atoms numbered as in the SMILES, hydrogens last, ±0.1 kcal/mol)

## CP(C)/C=N/CC1CCC1

conformer	shape	relative energy (kcal/mol)
1	C1-P2-C4-N5 -22°; C4-N5-C6-C7 -120°; N5-C6-C7-C8 -170°	0.00
2	C1-P2-C4-N5 -125°; C4-N5-C6-C7 116°; N5-C6-C7-C8 66°	0.03
3	C1-P2-C4-N5 -125°; C4-N5-C6-C7 113°; N5-C6-C7-C8 -173°	0.18
4	C1-P2-C4-N5 25°; C4-N5-C6-C7 -114°; N5-C6-C7-C8 -48°	0.37
5	C1-P2-C4-N5 -125°; C4-N5-C6-C7 118°; N5-C6-C7-C8 70°	0.46

## CP(C)/C=N\CC1CCC1

conformer	shape	relative energy (kcal/mol)
1	C1-P2-C4-N5 -179°; C4-N5-C6-C7 -122°; N5-C6-C7-C8 70°	0.00
2	C1-P2-C4-N5 -73°; C4-N5-C6-C7 -143°; N5-C6-C7-C8 -54°	0.12
3	C1-P2-C4-N5 76°; C4-N5-C6-C7 -122°; N5-C6-C7-C8 52°	0.26
4	C1-P2-C4-N5 -74°; C4-N5-C6-C7 113°; N5-C6-C7-C8 172°	0.33
5	C1-P2-C4-N5 175°; C4-N5-C6-C7 -114°; N5-C6-C7-C8 -70°	0.80